Isomers (computed, gas phase, 298.15 K)

C10H19BO3 (±0.2 kcal/mol)

{"isomer": "OB(O)[C@H]1CCC[C@@H]2CCCO[C@H]2C1", "enthalpy_above_the_lowest_of_these_kcal_per_mol": 5.5}
{"isomer": "OB(O)[C@H]1CCC[C@@H]2CCCO[C@@H]2C1", "enthalpy_above_the_lowest_of_these_kcal_per_mol": 4.2}
{"isomer": "OB(O)[C@H]1CCC[C@H]2CCCO[C@@H]2C1", "enthalpy_above_the_lowest_of_these_kcal_per_mol": 3.8}
{"isomer": "OB(O)[C@H]1CCC[C@H]2CCCO[C@H]2C1", "enthalpy_above_the_lowest_of_these_kcal_per_mol": 0.0}

C11H9FN2O2 (±0.7 kcal/mol)

{"isomer": "N#Cc1ccc(CC(=O)O/N=C\\CF)cc1", "enthalpy_above_the_lowest_of_these_kcal_per_mol": 38.4}
{"isomer": "CC(=O)Oc1cc(-c2ccc(F)cc2)n[nH]1", "enthalpy_above_the_lowest_of_these_kcal_per_mol": 0.0}

C17H15N5O2 (±0.3 kcal/mol)

{"isomer": "O=C(Nc1ccccc1)n1nnnc1/C=C/[C@H](O)c1ccccc1", "enthalpy_above_the_lowest_of_these_kcal_per_mol": 0.3}
{"isomer": "O=C(Nc1ccccc1)n1nnnc1/C=C\\[C@H](O)c1ccccc1", "enthalpy_above_the_lowest_of_these_kcal_per_mol": 0.0}

C7H4BrN (±0.4 kcal/mol)

{"isomer": "C#Cc1ccncc1Br", "enthalpy_above_the_lowest_of_these_kcal_per_mol": 38.4}
{"isomer": "C#Cc1cncc(Br)c1", "enthalpy_above_the_lowest_of_these_kcal_per_mol": 37.8}
{"isomer": "N#Cc1ccccc1Br", "enthalpy_above_the_lowest_of_these_kcal_per_mol": 0.0}

C8H14NOP (±0.5 kcal/mol)

{"isomer": "CP(C)/C(=C/C(N)=O)C1CC1", "enthalpy_above_the_lowest_of_these_kcal_per_mol": 3.7}
{"isomer": "CP(C)/C=C(/C(N)=O)C1CC1", "enthalpy_above_the_lowest_of_these_kcal_per_mol": 1.9}
{"isomer": "CP(C)C[C@H](N)c1ccco1", "enthalpy_above_the_lowest_of_these_kcal_per_mol": 0.0}

C7H12FNO (±0.2 kcal/mol)

{"isomer": "F[C@H]1C[C@@H]2CCCO[C@H]2N1", "enthalpy_above_the_lowest_of_these_kcal_per_mol": 5.5}
{"isomer": "F[C@H]1C[C@H]2CCCO[C@@H]2N1", "enthalpy_above_the_lowest_of_these_kcal_per_mol": 5.3}
{"isomer": "F[C@H]1C[C@H]2CCCO[C@H]2N1", "enthalpy_above_the_lowest_of_these_kcal_per_mol": 1.1}
{"isomer": "F[C@H]1C[C@@H]2CCCO[C@@H]2N1", "enthalpy_above_the_lowest_of_these_kcal_per_mol": 0.0}